**Calculated conformers of CC#Cc1nnoc1NC(=O)c1sncc1CC (isolated molecules, atoms numbered as in the SMILES, hydrogens last, from a machine-learned potential, ±0.4 kJ/mol)**

| conformer | shape | ΔE (kJ/mol) |
| --- | --- | --- |
| 1 | O7-C8-N9-C10 11°; C8-N9-C10-O11 2°; N9-C10-C12-S13 23°; C15-C16-C17-C18 91° | 0.0 |
| 2 | O7-C8-N9-C10 7°; C8-N9-C10-O11 2°; N9-C10-C12-S13 17°; C15-C16-C17-C18 -104° | 1.5 |
| 3 | O7-C8-N9-C10 150°; C8-N9-C10-O11 162°; N9-C10-C12-S13 139°; C15-C16-C17-C18 116° | 4.2 |
| 4 | O7-C8-N9-C10 -153°; C8-N9-C10-O11 -156°; N9-C10-C12-S13 32°; C15-C16-C17-C18 87° | 4.3 |
| 5 | O7-C8-N9-C10 0°; C8-N9-C10-O11 0°; N9-C10-C12-S13 -1°; C15-C16-C17-C18 0° | 5.3 |